Calculated conformers (gas phase, atoms numbered as in the SMILES, hydrogens last, ±0.4 kJ/mol)

Nc1ncc(S(N)(=O)=O)c(C(F)(F)F)c1N:

{"conformer": "1", "shape": "H17-N1-C2-N3 12°; C4-C5-S6-N7 -108°; C5-S6-N7-H20 126°; C5-C10-C11-F12 -152°; C10-C15-N16-H22 11°", "delta_e_kj_per_mol": 0.00}
{"conformer": "2", "shape": "H17-N1-C2-N3 12°; C4-C5-S6-N7 118°; C5-S6-N7-H20 -122°; C5-C10-C11-F12 -1°; C10-C15-N16-H22 11°", "delta_e_kj_per_mol": 1.05}
{"conformer": "3", "shape": "H17-N1-C2-N3 -140°; C4-C5-S6-N7 -105°; C5-S6-N7-H20 70°; C5-C10-C11-F12 -35°; C10-C15-N16-H22 -144°", "delta_e_kj_per_mol": 1.58}
{"conformer": "4", "shape": "H17-N1-C2-N3 -143°; C4-C5-S6-N7 -2°; C5-S6-N7-H20 116°; C5-C10-C11-F12 8°; C10-C15-N16-H22 -10°", "delta_e_kj_per_mol": 8.54}
{"conformer": "5", "shape": "H17-N1-C2-N3 -143°; C4-C5-S6-N7 -10°; C5-S6-N7-H20 122°; C5-C10-C11-F12 26°; C10-C15-N16-H22 -140°", "delta_e_kj_per_mol": 8.88}

NCCC(=O)CC(N)=O:

{"conformer": "1", "shape": "H10-N1-C2-C3 -167°; N1-C2-C3-C4 -65°; C2-C3-C4-O5 -9°; C3-C4-C6-C7 142°; C4-C6-C7-N8 41°; hydrogen bond N8-H···O5 2.02 Å", "delta_e_kj_per_mol": 0.00}
{"conformer": "2", "shape": "H10-N1-C2-C3 -62°; N1-C2-C3-C4 -52°; C2-C3-C4-O5 127°; C3-C4-C6-C7 -156°; C4-C6-C7-N8 -34°; hydrogen bond N8-H···O5 1.98 Å", "delta_e_kj_per_mol": 4.23}
{"conformer": "3", "shape": "H10-N1-C2-C3 -173°; N1-C2-C3-C4 -50°; C2-C3-C4-O5 115°; C3-C4-C6-C7 131°; C4-C6-C7-N8 -51°; hydrogen bond N8-H···N1 2.10 Å", "delta_e_kj_per_mol": 6.95}
{"conformer": "4", "shape": "H10-N1-C2-C3 180°; N1-C2-C3-C4 -52°; C2-C3-C4-O5 136°; C3-C4-C6-C7 -65°; C4-C6-C7-N8 -95°", "delta_e_kj_per_mol": 8.53}